Computed conformers (isolated molecules, atoms numbered as in the SMILES, hydrogens last, from a machine-learned potential, ±0.4 kJ/mol)

**CN(C)C/C=C/C(=O)CC=O**

| conformer | shape | energy above the lowest (kJ/mol) |
| --- | --- | --- |
| 1 | C1-N2-C4-C5 169°; N2-C4-C5-C6 128°; C5-C6-C7-O8 -174°; C6-C7-C9-C10 -83°; C7-C9-C10-O11 114° | 0.00 |
| 2 | C1-N2-C4-C5 -168°; N2-C4-C5-C6 -130°; C5-C6-C7-O8 180°; C6-C7-C9-C10 -179°; C7-C9-C10-O11 -127° | 2.07 |
| 3 | C1-N2-C4-C5 172°; N2-C4-C5-C6 131°; C5-C6-C7-O8 -179°; C6-C7-C9-C10 74°; C7-C9-C10-O11 -6° | 2.37 |
| 4 | C1-N2-C4-C5 -62°; N2-C4-C5-C6 115°; C5-C6-C7-O8 174°; C6-C7-C9-C10 78°; C7-C9-C10-O11 -110° | 3.55 |
| 5 | C1-N2-C4-C5 75°; N2-C4-C5-C6 13°; C5-C6-C7-O8 0°; C6-C7-C9-C10 -66°; C7-C9-C10-O11 4° | 4.83 |

**CN(C)C/C=C\C(=O)CC=O**

| conformer | shape | energy above the lowest (kJ/mol) |
| --- | --- | --- |
| 1 | C1-N2-C4-C5 171°; N2-C4-C5-C6 -31°; C5-C6-C7-O8 126°; C6-C7-C9-C10 129°; C7-C9-C10-O11 -156° | 0.00 |
| 2 | C1-N2-C4-C5 -73°; N2-C4-C5-C6 -45°; C5-C6-C7-O8 -75°; C6-C7-C9-C10 -124°; C7-C9-C10-O11 144° | 3.44 |
| 3 | C1-N2-C4-C5 -167°; N2-C4-C5-C6 -167°; C5-C6-C7-O8 -9°; C6-C7-C9-C10 -128°; C7-C9-C10-O11 139° | 6.16 |
| 4 | C1-N2-C4-C5 -167°; N2-C4-C5-C6 -168°; C5-C6-C7-O8 -8°; C6-C7-C9-C10 -178°; C7-C9-C10-O11 -128° | 6.46 |
| 5 | C1-N2-C4-C5 71°; N2-C4-C5-C6 -164°; C5-C6-C7-O8 -12°; C6-C7-C9-C10 179°; C7-C9-C10-O11 -129° | 6.48 |

**CN(C)C/C=C/C(=O)CCO**

| conformer | shape | energy above the lowest (kJ/mol) |
| --- | --- | --- |
| 1 | C1-N2-C4-C5 -69°; N2-C4-C5-C6 129°; C5-C6-C7-O8 178°; C6-C7-C9-C10 -178°; C7-C9-C10-O11 -64°; hydrogen bond O11-H···O8 2.15 Å | 0.00 |
| 2 | C1-N2-C4-C5 -76°; N2-C4-C5-C6 -14°; C5-C6-C7-O8 -3°; C6-C7-C9-C10 176°; C7-C9-C10-O11 63°; hydrogen bond O11-H···O8 2.14 Å | 2.10 |
| 3 | C1-N2-C4-C5 67°; N2-C4-C5-C6 -129°; C5-C6-C7-O8 4°; C6-C7-C9-C10 177°; C7-C9-C10-O11 63°; hydrogen bond O11-H···O8 2.16 Å | 2.68 |
| 4 | C1-N2-C4-C5 -167°; N2-C4-C5-C6 126°; C5-C6-C7-O8 -179°; C6-C7-C9-C10 175°; C7-C9-C10-O11 64°; hydrogen bond O11-H···O8 2.13 Å | 8.05 |
| 5 | C1-N2-C4-C5 -66°; N2-C4-C5-C6 -117°; C5-C6-C7-O8 2°; C6-C7-C9-C10 175°; C7-C9-C10-O11 64°; hydrogen bond O11-H···O8 2.15 Å | 8.13 |

**CN(C)C/C=C\C(=O)CCl**

| conformer | shape | energy above the lowest (kJ/mol) |
| --- | --- | --- |
| 1 | C1-N2-C4-C5 -71°; N2-C4-C5-C6 160°; C5-C6-C7-O8 13°; C6-C7-C9-Cl10 50° | 0.00 |
| 2 | C1-N2-C4-C5 -167°; N2-C4-C5-C6 -168°; C5-C6-C7-O8 -8°; C6-C7-C9-Cl10 57° | 0.73 |
| 3 | C1-N2-C4-C5 -169°; N2-C4-C5-C6 -163°; C5-C6-C7-O8 -12°; C6-C7-C9-Cl10 54° | 0.84 |
| 4 | C1-N2-C4-C5 -71°; N2-C4-C5-C6 163°; C5-C6-C7-O8 11°; C6-C7-C9-Cl10 180° | 3.95 |

**CN(C)C/C=C\C(=O)C[N+](=O)[O-]**

| conformer | shape | energy above the lowest (kJ/mol) |
| --- | --- | --- |
| 1 | C1-N2-C4-C5 80°; N2-C4-C5-C6 17°; C5-C6-C7-O8 -111°; C6-C7-C9-N10 -1°; C7-C9-N10-O11 79° | 0.00 |
| 2 | C1-N2-C4-C5 -169°; N2-C4-C5-C6 -160°; C5-C6-C7-O8 -16°; C6-C7-C9-N10 -22°; C7-C9-N10-O11 -79° | 3.72 |
| 3 | C1-N2-C4-C5 -71°; N2-C4-C5-C6 158°; C5-C6-C7-O8 17°; C6-C7-C9-N10 26°; C7-C9-N10-O11 76° | 3.75 |
| 4 | C1-N2-C4-C5 -166°; N2-C4-C5-C6 -122°; C5-C6-C7-O8 24°; C6-C7-C9-N10 35°; C7-C9-N10-O11 74° | 9.20 |

**COC(=O)CC(=O)/C=C/CBr**

| conformer | shape | energy above the lowest (kJ/mol) |
| --- | --- | --- |
| 1 | C1-O2-C3-O4 2°; O2-C3-C5-C6 48°; C3-C5-C6-O7 -124°; C5-C6-C8-C9 7°; C8-C9-C10-Br11 112° | 0.00 |
| 2 | C1-O2-C3-O4 -1°; O2-C3-C5-C6 -62°; C3-C5-C6-O7 115°; C5-C6-C8-C9 -4°; C8-C9-C10-Br11 115° | 0.62 |
| 3 | C1-O2-C3-O4 4°; O2-C3-C5-C6 85°; C3-C5-C6-O7 -2°; C5-C6-C8-C9 -1°; C8-C9-C10-Br11 -116° | 2.71 |
| 4 | C1-O2-C3-O4 5°; O2-C3-C5-C6 82°; C3-C5-C6-O7 1°; C5-C6-C8-C9 2°; C8-C9-C10-Br11 116° | 3.08 |
| 5 | C1-O2-C3-O4 -1°; O2-C3-C5-C6 -169°; C3-C5-C6-O7 103°; C5-C6-C8-C9 4°; C8-C9-C10-Br11 118° | 3.23 |